# Geometry (calculated, isolated molecules, Å, at the energy minimum)

## NC(=O)[C@@H]1O[C@H]1c1ccco1, C7H7NO3

Rotational constants (GHz): 3.332, 0.562, 0.543

18
NC(=O)[C@@H]1O[C@H]1c1ccco1
H 3.5858 -0.7318 2.4314
C -0.7012 0.0231 -0.8704
C -2.7626 0.6466 -1.2082
C -2.2034 0.5336 -2.4368
H -0.0927 -0.0724 -2.9542
O 2.1402 1.3398 2.4818
O -1.8608 0.3429 -0.2379
H -3.7429 0.9197 -0.8653
H 2.3312 -1.7080 1.7231
C -0.8504 0.1229 -2.2162
C 0.5230 0.0073 1.3816
N 2.7029 -0.8060 1.9612
C 1.8616 0.2543 2.0138
H -2.6895 0.7160 -3.3779
H -0.2995 0.5517 1.8256
C 0.4467 -0.3444 -0.0424
O 0.2361 -1.3340 0.9788
H 1.3755 -0.4613 -0.5879

## C#Cc1cc(Cl)c(S(C)(=O)=O)o1, C7H5ClO3S

Rotational constants (GHz): 1.013, 0.577, 0.401

17
C#Cc1cc(Cl)c(S(C)(=O)=O)o1
C -0.2198 -1.1750 -1.1303
O 0.6330 0.6132 -0.0993
C 0.1860 -0.6599 0.0680
H 1.5749 4.2367 -2.5637
S 0.2192 -1.2914 1.7033
C 0.9243 2.1846 -1.8504
C -0.0010 -0.1609 -2.1036
C 1.2686 3.2755 -2.2316
C -1.1520 -0.4820 2.4593
Cl -0.8734 -2.7096 -1.4520
O 1.4119 -0.8177 2.3266
C 0.5144 0.9021 -1.4241
H -2.0618 -0.7735 1.9424
O -0.0695 -2.6855 1.6033
H -1.1687 -0.8265 3.4914
H -0.9906 0.5917 2.4193
H -0.1956 -0.2218 -3.1586

## O=C(COC(F)(F)F)O/N=C/Oc1ccccc1, C10H8F3NO4

Rotational constants (GHz): 0.635, 0.223, 0.182

26
O=C(COC(F)(F)F)O/N=C/Oc1ccccc1
H 0.3273 2.5661 2.7892
O -2.3608 -2.5294 -0.4178
H -0.6252 3.9640 -1.1459
F -3.7294 -3.7597 0.7025
N 1.1869 -0.7925 -0.8381
C 0.9388 2.5060 -1.0301
O -0.2067 -3.8676 -1.3635
O 2.6984 0.9098 -0.7051
F -1.6535 -3.7718 1.2926
H 1.1311 2.4731 -2.0925
C -1.1377 -1.8150 -0.5069
H 2.0819 1.0839 1.8303
C -0.0402 3.3342 -0.4916
H -1.3015 -0.9810 -1.1822
C 1.6777 1.7100 -0.1733
C 1.4783 1.7171 1.1964
O 1.1692 -2.1539 -1.2451
C -2.6408 -3.0249 0.7958
C 2.3685 -0.3494 -1.0034
H -1.0263 3.9980 1.2940
C -0.2641 3.3537 0.8808
H -0.8367 -1.4039 0.4536
H 3.1910 -0.9364 -1.3904
C -0.0566 -2.7251 -1.0658
C 0.4962 2.5483 1.7224
F -2.8656 -2.0537 1.6939

## CN(C)C[C@@](N)(O)Cl, C4H11ClN2O

Rotational constants (GHz): 2.946, 1.031, 0.915

19
CN(C)C[C@@](N)(O)Cl
H 0.5713 2.0243 -1.7011
H -1.2377 1.7941 1.4083
Cl 0.8558 -2.6836 -1.6145
C 0.6986 -0.2607 -0.4047
H -0.9481 0.0604 1.6435
H 1.1711 -0.0935 -1.3688
H 0.3751 1.2197 1.8779
N -0.3172 -2.1776 0.7620
H -1.4441 -0.3662 -1.0391
C -0.5177 0.9881 1.2804
C -0.1153 -1.5588 -0.5038
C 0.3771 2.1065 -0.6339
H 1.4855 -0.3767 0.3514
H 0.5503 -2.5443 1.1295
H -0.9712 -2.9422 0.6560
O -1.3236 -1.3316 -1.1115
H -0.3348 2.9134 -0.4718
N -0.1895 0.8615 -0.1359
H 1.3144 2.3673 -0.1240